Isomers (calculated, isolated molecules, 298.15 K)

**C10H10ClNO2 (±0.2 kcal/mol)**

isomer: relative enthalpy (kcal/mol)
NCC(=O)/C=C(\O)c1ccc(Cl)cc1: 0.0
NCC(=O)/C=C(/O)c1ccc(Cl)cc1: 13.2

**C8H7N5OS (±0.7 kcal/mol)**

CSc1cc(/C=N/c2ncno2)cnn1: 0.0
COc1snnc1/C=N/c1cccnn1: 9.3

**C12H12ClNO2 (±0.3 kcal/mol)**

CC(=O)C[C@@H]1C(=O)N[C@@H]1c1ccc(Cl)cc1: 0.0
CC(=O)C[C@@H]1C(=O)N[C@H]1c1ccc(Cl)cc1: 1.2

**C8H9N (±0.19 kcal/mol)**

C#C[C@@H]1CCC[C@H]1C#N: 0.0
C#C[C@@H]1CCC[C@@H]1C#N: 0.2

**C8H13FO2 (±0.2 kcal/mol)**

CC(C)[C@@H](O)/C=C/C(=O)CF: 0.0
CC(C)[C@@H](O)/C=C\C(=O)CF: 0.1

**C11H21N5O2S (±0.3 kcal/mol)**

CO[C@@H](CN[C@@]1(S)C[C@@](C)(CN)CN1)c1cnon1: 0.0
CO[C@@H](CN[C@]1(S)C[C@](C)(CN)CN1)c1cnon1: 0.4
CO[C@@H](CN[C@@]1(S)C[C@](C)(CN)CN1)c1cnon1: 0.5
CO[C@@H](CN[C@]1(S)C[C@@](C)(CN)CN1)c1cnon1: 2.3

**C4H7BN6O4 (±0.2 kcal/mol)**

N#C[C@@H](O)Nc1nnn([C@H](O)B(O)O)n1: 0.0
N#C[C@@H](O)Nc1nnn([C@@H](O)B(O)O)n1: 0.6

**C13H16F2O2 (±0.3 kcal/mol)**

Oc1ccccc1[C@@H](O)[C@@H]1CC[C@@H](C(F)F)C1: 0.0
Oc1ccccc1[C@@H](O)[C@@H]1CC[C@H](C(F)F)C1: 0.2
Oc1ccccc1[C@@H](O)[C@H]1CC[C@@H](C(F)F)C1: 0.3
Oc1ccccc1[C@@H](O)[C@H]1CC[C@H](C(F)F)C1: 0.9